# Deprotonation enthalpies of C=COC(C=CCC(=O)O)c1ccc(C#N)cc1, computed (isolated molecules, 298.15 K, from a machine-learned potential, ±0.7 kcal/mol)

ion formed,atom,deprotonation enthalpy (kcal/mol)
C=COC(C=CCC(=O)[O-])c1ccc(C#N)cc1,O,329.5
C=COC(C=C[CH-]C(=O)O)c1ccc(C#N)cc1,C,340.9